**Calculated geometry (gas phase, Å, at the energy minimum)**

20
C8H8F2N2
F -2.8293 -2.3283 -1.2300
C -0.6284 -1.5382 -1.1921
F -2.5249 -0.1811 -1.4994
H 2.8548 1.1935 2.8034
N 0.2766 -0.6589 -1.9044
H -1.2264 1.5857 2.6543
H -2.0225 -1.5285 -2.8704
C -0.3128 1.3342 2.1319
H -1.3022 0.9229 0.2690
C 0.8983 0.2653 -1.2894
C 1.9505 1.1220 2.2132
H -0.3004 -2.5623 -1.3723
H 1.5963 0.8467 -1.8891
C 0.8342 0.6463 0.1462
H 2.9718 0.5405 0.4164
C -2.0059 -1.4067 -1.7897
N 0.8117 1.4124 2.8468
C 2.0159 0.7518 0.8762
C -0.3588 0.9576 0.7944
H -0.6986 -1.3747 -0.1151

Structure: FC(F)C/N=C\c1ccncc1

8
C2H3ClFN
C -0.0364 -0.8845 0.4597
C -0.1487 1.1146 -0.6136
H 0.3651 -1.2476 -0.4869
F -0.4785 2.3903 -0.7457
N -0.4404 0.4967 0.4324
H 0.3707 0.7385 -1.4924
H -0.8753 -1.4960 0.7712
Cl 1.2436 -1.1120 1.6753

Structure: F/C=N/CCl

8
C2H3ClFN
Cl 0.0599 0.9356 2.0104
H 0.7549 -1.1998 1.3699
N -0.6095 -0.5798 -0.0540
H 1.3859 0.0728 0.2863
C -0.7190 0.0830 -1.1074
C 0.5139 -0.3039 0.8124
F 0.1355 1.0415 -1.4996
H -1.5216 -0.0494 -1.8180

Structure: F/C=N\CCl

14
C4H6F3N
H -1.7656 -0.0415 -2.2222
H 2.4104 -1.0506 -0.1578
C -1.0468 0.4051 -0.2640
H 0.2229 -0.1388 1.7768
C 2.0115 -0.5089 0.6972
H 0.4365 -1.8155 1.2110
F -3.1150 1.0388 -1.1724
N -0.1838 -0.5210 -0.2860
F 2.7167 -0.8553 1.8036
F 2.2163 0.8175 0.4890
H -1.3773 1.6767 -1.9457
C -1.7963 0.7725 -1.5029
C 0.5457 -0.7662 0.9395
H -1.2751 0.9872 0.6339

Structure: FC/C=N/CC(F)F

14
C4H6F3N
C 0.6258 -0.9214 0.2785
H 1.4574 -1.5035 0.6720
F -0.8394 3.0274 0.5248
N 1.1619 0.2295 -0.4258
F -0.5038 -2.9364 -0.0993
C -0.6043 1.6678 0.5907
H -0.4287 1.4078 1.6347
H -1.4930 1.1477 0.2345
H 0.9834 2.2025 -0.8206
H 0.4703 -2.0384 -1.5907
H -0.0609 -0.6947 1.0983
F -1.2443 -1.1502 -1.1180
C 0.5896 1.3510 -0.2708
C -0.1141 -1.7890 -0.7080

Structure: FC/C=N\CC(F)F

21
C7H12FN
H -3.1276 -1.1383 0.0389
H -3.6927 -1.0020 -1.6471
H 2.7485 0.6272 2.1043
C -1.8366 -0.0203 -1.2365
H 0.3623 0.7426 -1.9522
H 2.3608 0.5438 -0.5699
N -0.8008 -0.6195 -0.8247
C 0.4824 -0.1371 -1.3058
H -1.7984 0.8380 -1.9165
C -3.1966 -0.4833 -0.8256
H -0.1264 1.0400 1.1300
H 2.5753 -1.5072 0.8075
C 1.4165 0.1849 -0.1555
C 1.6913 -0.8840 0.9252
H 1.2094 2.1877 0.8917
C 0.9472 1.1345 0.9696
H 0.8148 -1.5140 1.0640
F -3.9762 0.6176 -0.5001
H 0.9246 -0.9362 -1.9055
C 1.7342 0.2555 1.9671
H 1.2881 0.0702 2.9411

Structure: FC/C=N/CC1CCC1